# Tautomers (computed, gas phase, 298.15 K, from a machine-learned potential, ±1.7 kJ/mol)

tautomer A       tautomer B       ΔH (A to B) (kJ/mol)  ΔG (A to B) (kJ/mol)  B at equilibrium (%)
COC(=O)CC(=S)OC  COC(=O)C=C(S)OC  30.4                  31.8                  <1
COC(=O)CC(=S)OC  COC(=S)C=C(O)OC  29.6                  34.2                  <1